Conformers (computed, gas phase, atoms numbered as in the SMILES, hydrogens last, ±0.1 kcal/mol)

CS[C@@H]1CC[C@@](N(C)C)([N+](=O)[O-])C1

conformer: shape | relative energy (kcal/mol)
- 1: C1-S2-C3-C4 -72°; C5-C6-N7-C8 -176°; C5-C6-N10-O11 146° | 0.00
- 2: C1-S2-C3-C4 -175°; C5-C6-N7-C8 -175°; C5-C6-N10-O11 148° | 0.40
- 3: C1-S2-C3-C4 56°; C5-C6-N7-C8 -176°; C5-C6-N10-O11 144° | 0.78
- 4: C1-S2-C3-C4 -169°; C5-C6-N7-C8 -160°; C5-C6-N10-O11 159° | 2.46
- 5: C1-S2-C3-C4 -63°; C5-C6-N7-C8 -163°; C5-C6-N10-O11 -30° | 3.19

N#Cc1ccc(/C=C/S)cc1

- 1: C5-C6-C7-C8 -6°; C7-C8-S9-H16 -1° | 0.00
- 2: C5-C6-C7-C8 163°; C7-C8-S9-H16 159° | 0.20

N#Cc1ccc(/C=C\S)cc1

- 1: C5-C6-C7-C8 -26°; C7-C8-S9-H16 -172° | 0.00
- 2: C5-C6-C7-C8 44°; C7-C8-S9-H16 9° | 0.57

C=CCBOC

- 1: C1-C2-C3-B4 124°; C2-C3-B4-O5 9°; C3-B4-O5-C6 179° | 0.00
- 2: C1-C2-C3-B4 115°; C2-C3-B4-O5 -131°; C3-B4-O5-C6 -179° | 0.13
- 3: C1-C2-C3-B4 106°; C2-C3-B4-O5 94°; C3-B4-O5-C6 -177° | 0.41
- 4: C1-C2-C3-B4 111°; C2-C3-B4-O5 147°; C3-B4-O5-C6 177° | 0.76

CC(=O)N(CO)c1cc(OC(F)(F)F)c(NO)cc1/C=N/O

- 1: C1-C2-N4-C5 -179°; C2-N4-C5-O6 67°; N4-C5-O6-H28 -71°; C2-N4-C7-C8 106°; C8-C9-O10-C11 77°; hydrogen bond O6-H···O3 2.24 Å | 0.00
- 2: C1-C2-N4-C5 -179°; C2-N4-C5-O6 66°; N4-C5-O6-H28 -71°; C2-N4-C7-C8 105°; C8-C9-O10-C11 80°; hydrogen bond O6-H···O3 2.23 Å | 0.24
- 3: C1-C2-N4-C5 -179°; C2-N4-C5-O6 66°; N4-C5-O6-H28 -71°; C2-N4-C7-C8 105°; C8-C9-O10-C11 -7°; hydrogen bond O6-H···O3 2.23 Å | 0.45
- 4: C1-C2-N4-C5 -175°; C2-N4-C5-O6 -70°; N4-C5-O6-H28 68°; C2-N4-C7-C8 96°; C8-C9-O10-C11 -78°; hydrogen bond O6-H···O3 2.23 Å | 1.35
- 5: C1-C2-N4-C5 -179°; C2-N4-C5-O6 66°; N4-C5-O6-H28 -71°; C2-N4-C7-C8 105°; C8-C9-O10-C11 13°; hydrogen bond O6-H···O3 2.23 Å | 2.53

CC(=O)N(CO)c1cc(OC(F)(F)F)c(NO)cc1/C=N\O

- 1: C1-C2-N4-C5 -180°; C2-N4-C5-O6 67°; N4-C5-O6-H28 -70°; C2-N4-C7-C8 111°; C8-C9-O10-C11 80°; hydrogen bond O6-H···O3 2.23 Å | 0.00
- 2: C1-C2-N4-C5 180°; C2-N4-C5-O6 -67°; N4-C5-O6-H28 70°; C2-N4-C7-C8 -110°; C8-C9-O10-C11 81°; hydrogen bond O6-H···O3 2.24 Å | 0.07
- 3: C1-C2-N4-C5 180°; C2-N4-C5-O6 -68°; N4-C5-O6-H28 70°; C2-N4-C7-C8 62°; C8-C9-O10-C11 76°; hydrogen bond O6-H···O3 2.26 Å | 0.82
- 4: C1-C2-N4-C5 -4°; C2-N4-C5-O6 128°; N4-C5-O6-H28 -32°; C2-N4-C7-C8 122°; C8-C9-O10-C11 0°; hydrogen bond O6-H···O22 1.91 Å | 5.33